Geometry (calculated, gas phase, Å, at the energy minimum):

15
C5H5NO2S2
C 0.7624 0.6749 0.4755
H -2.1624 0.3006 -1.0605
C 1.4647 0.6170 1.6437
O 0.9169 2.9527 0.3857
H 1.7644 1.4493 2.2557
S -0.2185 -0.9766 -1.6813
C -1.9710 -0.7346 -1.3216
N 0.3481 1.9608 -0.0514
H -2.4977 -0.9841 -2.2401
H 1.0347 -2.6467 0.4369
O -0.5462 1.9764 -0.8842
S 1.8350 -0.9905 2.0469
H -2.2906 -1.4058 -0.5292
C 1.0540 -1.5912 0.6487
C 0.5061 -0.6022 -0.1247

Structure: CSc1cscc1[N+](=O)[O-]

12
C5H6S
H -2.1297 -0.5850 -0.7131
H 1.8308 -0.6515 2.4026
C 1.0362 0.1172 -0.9248
H -1.4184 0.5096 -1.8980
C 1.3951 -0.4154 1.4471
H -0.7184 -0.3412 1.8668
H 1.1726 0.3303 -1.9720
C -0.1426 0.0613 -0.2349
C 0.0759 -0.2486 1.1411
C -1.4951 0.2925 -0.8349
S 2.3912 -0.2001 0.0734
H -1.9975 1.1309 -0.3533

Structure: Cc1ccsc1

22
C11H10S
H -3.1761 -1.3393 0.9389
H -2.8862 1.7789 -1.9802
H -0.4643 1.9586 -1.5399
C -3.1922 0.2060 -0.5510
H 2.5382 -2.5205 -0.0193
C 1.9453 -0.4988 0.3293
H 4.1093 -0.6172 0.6616
C -1.0630 1.2449 -0.9901
H 1.1082 2.7626 0.4175
C -1.2241 -0.5081 0.6450
C -2.5863 -0.6170 0.3923
H -4.2519 0.1219 -0.7453
C 1.5914 1.7996 0.4159
C 3.2080 -0.0336 0.5709
C 1.6246 -1.9502 0.1351
C -0.4439 0.4267 -0.0408
H 0.9775 -2.0939 -0.7294
S 3.2697 1.6709 0.6966
C -2.4254 1.1380 -1.2417
H -0.7675 -1.1351 1.3976
H 1.1114 -2.3715 0.9992
C 0.9972 0.5770 0.2377

Structure: Cc1cscc1-c1ccccc1

15
C6H6O2S
H 0.3754 2.7772 0.4974
C -0.1664 -0.6215 -0.0154
H 0.3364 2.0441 -1.1154
H -1.1319 -2.5222 0.5095
H 1.0594 -2.5500 -2.1917
S -1.7786 -0.6698 1.9547
C -0.9803 -1.4722 0.6899
O 1.3800 -0.3521 -1.8062
C 0.5874 1.8737 -0.0706
C -1.0319 0.8213 1.5571
H -1.2488 1.7050 2.1338
C -0.1908 0.7227 0.4857
H 1.6565 1.6745 -0.0345
O 0.4886 -2.3728 -1.4343
C 0.6449 -1.0578 -1.1600

Structure: Cc1cscc1C(=O)O